**Enthalpies of isomers, computed (isolated molecules, 298.15 K)**

C10H11NO2 (±0.01 eV):

isomer,enthalpy above the lowest of these (eV)
O=C(Cc1ccccc1)/N=C/CO,0.000
O=C(Cc1ccccc1)/N=C\CO,0.053

C14H14N2O2 (±0.012 eV):

isomer,enthalpy above the lowest of these (eV)
N#CC[C@H]1CCC=C[C@@H]1c1ccc([N+](=O)[O-])cc1,0.000
N#CC[C@H]1CCC=C[C@H]1c1ccc([N+](=O)[O-])cc1,0.042

C13H10FN3OS2 (±0.013 eV):

isomer,enthalpy above the lowest of these (eV)
Nc1cc2c(cc1/C=N/O)cc(S)n2C#C[C@]1(F)CS1,0.000
Nc1cc2c(cc1/C=N\O)cc(S)n2C#C[C@]1(F)CS1,0.211

C6H16N4O (±0.02 eV):

isomer,enthalpy above the lowest of these (eV)
CN(C)CNC(=O)NCCN,0.000
CN(C)CNC(=O)[C@H](N)CN,0.126
CN(C)[C@H](N)C(=O)NCCN,0.234
NC[C@H]1CN[C@@H](N)N1CCO,0.811
CN1CNC[C@H](CN)[C@H]1NO,2.323

C7H12OS (±0.008 eV):

isomer,enthalpy above the lowest of these (eV)
CS/C(=C\CO)C1CC1,0.000
CS/C(=C/CO)C1CC1,0.060

C5H11NO2Si (±0.008 eV):

isomer,enthalpy above the lowest of these (eV)
CC(=O)N/C=C\[C@H](O)[SiH3],0.000
CC(=O)N/C=C/[C@H](O)[SiH3],0.084

C13H18N4O2S (±0.013 eV):

isomer,enthalpy above the lowest of these (eV)
NS(=O)(=O)[C@H]1C[C@]2(/N=N/c3ccccc3)CCC[C@@H]2N1,0.000
NS(=O)(=O)[C@H]1C[C@@]2(/N=N/c3ccccc3)CCC[C@H]2N1,0.022
NS(=O)(=O)[C@H]1C[C@]2(/N=N/c3ccccc3)CCC[C@H]2N1,0.460

C8H9NO4 (±0.01 eV):

isomer,enthalpy above the lowest of these (eV)
COC(=O)[C@H](O)/C=C/C(=O)CC#N,0.000
COC(=O)[C@H](O)/C=C\C(=O)CC#N,0.130